Conformers (computed, isolated molecules, atoms numbered as in the SMILES, hydrogens last, ±0.1 kcal/mol)

C[Si](C)(C)c1ccc(C(=O)N[C@H]2CCC[C@H]2S(N)(=O)=O)cc1:

conformer: shape, ΔE (kcal/mol)
1: C1-Si2-C5-C6 -77°; C7-C8-C9-O10 -153°; C8-C9-N11-C12 176°; C9-N11-C12-C13 156°; C15-C16-S17-N18 179°; hydrogen bond N18-H···O10 1.95 Å, 0.00
2: C1-Si2-C5-C6 -82°; C7-C8-C9-O10 -17°; C8-C9-N11-C12 -178°; C9-N11-C12-C13 83°; C15-C16-S17-N18 173°; hydrogen bond N11-H···O20 2.09 Å, 1.12
3: C1-Si2-C5-C6 -137°; C7-C8-C9-O10 158°; C8-C9-N11-C12 173°; C9-N11-C12-C13 76°; C15-C16-S17-N18 -62°; hydrogen bond N11-H···O19 2.08 Å, 1.62
4: C1-Si2-C5-C6 54°; C7-C8-C9-O10 163°; C8-C9-N11-C12 171°; C9-N11-C12-C13 161°; C15-C16-S17-N18 -163°, 1.65
5: C1-Si2-C5-C6 -129°; C7-C8-C9-O10 148°; C8-C9-N11-C12 171°; C9-N11-C12-C13 161°; C15-C16-S17-N18 -65°, 2.32

O=[N+]([O-])c1n[nH]nc1O:

1: O1-N2-C4-N5 -1°; N7-C8-O9-H11 -180°; hydrogen bond O9-H···O3 1.99 Å, 0.00
2: O1-N2-C4-N5 -179°; N7-C8-O9-H11 1°, 4.58

O=C1OC[C@H](c2cccs2)[C@H]1c1ccco1:

1: C4-C5-C6-C7 130°; C5-C11-C12-C13 -126°, 0.00
2: C4-C5-C6-C7 -29°; C5-C11-C12-C13 119°, 0.91
3: C4-C5-C6-C7 -56°; C5-C11-C12-C13 112°, 1.02
4: C4-C5-C6-C7 -33°; C5-C11-C12-C13 -126°, 1.10

O=C1OC[C@H](c2cccs2)[C@@H]1c1ccco1:

1: C4-C5-C6-C7 -26°; C5-C11-C12-C13 -106°, 0.00
2: C4-C5-C6-C7 145°; C5-C11-C12-C13 -111°, 0.39
3: C4-C5-C6-C7 133°; C5-C11-C12-C13 113°, 0.41
4: C4-C5-C6-C7 -39°; C5-C11-C12-C13 111°, 0.64
5: C4-C5-C6-C7 150°; C5-C11-C12-C13 104°, 2.33

CCc1ccc2c(B(O)O)nc(OC)cc2c1:

1: C1-C2-C3-C4 -73°; C6-C7-B8-O9 1°; C7-B8-O9-H25 -180°; C7-B8-O10-H26 0°; N11-C12-O13-C14 0°; hydrogen bond O10-H···N11 2.10 Å, 0.00
2: C1-C2-C3-C4 -74°; C6-C7-B8-O9 0°; C7-B8-O9-H25 180°; C7-B8-O10-H26 0°; N11-C12-O13-C14 179°; hydrogen bond O10-H···N11 2.10 Å, 1.62

O/C(=C/Oc1ccccc1)Cc1ccco1:

1: H17-O1-C2-C3 157°; C2-C3-O4-C5 129°; C3-O4-C5-C6 163°; O1-C2-C11-C12 60°; C2-C11-C12-C13 114°, 0.00
2: H17-O1-C2-C3 -156°; C2-C3-O4-C5 -131°; C3-O4-C5-C6 15°; O1-C2-C11-C12 -61°; C2-C11-C12-C13 -114°, 0.02
3: H17-O1-C2-C3 -157°; C2-C3-O4-C5 -104°; C3-O4-C5-C6 -170°; O1-C2-C11-C12 -63°; C2-C11-C12-C13 -107°, 0.12
4: H17-O1-C2-C3 -157°; C2-C3-O4-C5 126°; C3-O4-C5-C6 164°; O1-C2-C11-C12 -60°; C2-C11-C12-C13 -113°, 0.29